**Calculated electron affinities of radicals (gas phase, 298.15 K, from a machine-learned potential, ±0.02 eV)**

| radical | anion | electron affinity (eV) |
| --- | --- | --- |
| COC(=O)[CH]c1cccc(-c2ccco2)c1 | COC(=O)[CH-]c1cccc(-c2ccco2)c1 | 2.071 |
| COC(=O)Cc1cccc(O[O])c1 | COC(=O)Cc1cccc(O[O-])c1 | 2.097 |
| [CH2]C(=O)Cc1cccc(COC)c1 | [CH2-]C(=O)Cc1cccc(COC)c1 | 2.111 |
| COC(=O)[CH]c1cccc(OO)c1 | COC(=O)[CH-]c1cccc(OO)c1 | 2.162 |
| COCc1cccc([CH]C(C)=O)c1 | COCc1cccc([CH-]C(C)=O)c1 | 2.169 |
| COC(=O)[CH]c1cccc(P(=O)(OC)OC)c1 | COC(=O)[CH-]c1cccc(P(=O)(OC)OC)c1 | 2.246 |
| COC(=O)[CH]c1cccc(OS(C)(=O)=O)c1 | COC(=O)[CH-]c1cccc(OS(C)(=O)=O)c1 | 2.466 |
| [CH2]S(=O)(=O)Oc1cccc(CC(=O)OC)c1 | [CH2-]S(=O)(=O)Oc1cccc(CC(=O)OC)c1 | 2.736 |
| COCCc1cccc(C([NH])=O)c1 | COCCc1cccc(C([NH-])=O)c1 | 3.074 |